Bonds broken and formed, computed (isolated molecules, 298.15 K, bond dissociation enthalpies in kJ/mol, machine-learned potential, ±2 kJ/mol):

CC(=O)CN=CC#N + water (O) → N#CC=NCO + acetaldehyde (CC=O)
Broken: C-C in CC(=O)CN=CC#N 276, O-H in water (O) 496
Formed: C-O in N#CC=NCO 338, C-H in acetaldehyde (CC=O) 373
ΔH = 772 - 711 = 61 kJ/mol